# Torsional profiles of c1ccc(C[C@@H]2CCCO2)cc1, computed (gas phase, the rest relaxed at each angle, atoms numbered as in the SMILES, hydrogens last, ±0.1 kcal/mol)

C4-C5-C6-C7 angle (degrees): energy (kcal/mol)
- -120: 3.7
- -60: 0.4
- 0: 4.5
- 60: 0.0
- 120: 6.6
- 180: 0.7